## Electron affinities of radicals (calculated, isolated molecules, 298.15 K, ±2 kJ/mol)

radical,anion,electron affinity (kJ/mol)
C1[N]C2COCNC2N1,C1[N-]C2COCNC2N1,120.0
C1NC2COC[N]C2N1,C1NC2COC[N-]C2N1,161.9
C1[N]C2NCOCC2N1,C1[N-]C2NCOCC2N1,122.8